# Calculated dissociation curves of CN(C)/C=C/Br and COC, C···C (gas phase, molecules kept rigid in the shapes that they have in contact, zero with the same shapes far apart, machine-learned potential, ±0.1 kcal/mol)

distance (Å): energy (kcal/mol)
2.96: -2.1
3.16: -4.2
3.36: -4.6
3.56: -4.4
3.76: -3.9
4.06: -3.0
4.36: -2.2
4.86: -1.4
5.36: -0.9
6.36: -0.4
7.36: -0.2
9.36: -0.1